**Computed reaction enthalpies from bond strengths (gas phase, 298.15 K, bond dissociation enthalpies in kcal/mol, ±0.6 kcal/mol)**

N#CCc1cccc(C=[N+]=[N-])c1 + water (O) → N#CCc1cccc(O)c1 + diazomethane (C=[N+]=[N-]): ΔH 11.9 kcal/mol
  broken: C-C in N#CCc1cccc(C=[N+]=[N-])c1 103.7, O-H in water (O) 118.6
  formed: C-O in N#CCc1cccc(O)c1 112.1, C-H in diazomethane (C=[N+]=[N-]) 98.3

N#CCc1cccc(CCC(=O)O)c1 + hydrogen sulfide (S) → N#CCS + O=C(O)CCc1ccccc1: ΔH 9.0 kcal/mol
  broken: C-C in N#CCc1cccc(CCC(=O)O)c1 95.0, S-H in hydrogen sulfide (S) 90.9
  formed: C-S in N#CCS 64.4, C-H in O=C(O)CCc1ccccc1 112.5